**Bond lengths and angles of CN(C)c1ccnc2c1C[C@H](OC(F)(F)F)C2, computed (gas phase, atoms numbered as in the SMILES, hydrogens last)**

| bond | length (Å) |
| --- | --- |
| C1-N2 | 1.449 |
| N2-C3 | 1.456 |
| N2-C4 | 1.395 |
| C4:C5 | 1.403 |
| C5:C6 | 1.389 |
| C6:N7 | 1.336 |
| N7:C8 | 1.330 |
| C8:C9 | 1.392 |
| C9-C10 | 1.505 |
| C10-C11 | 1.536 |
| C11-O12 | 1.440 |
| O12-C13 | 1.335 |
| C13-F14 | 1.321 |
| C13-F15 | 1.339 |
| C13-F16 | 1.342 |
| C11-C17 | 1.524 |
| C9:C4 | 1.401 |
| C17-C8 | 1.504 |

| angle | value (degrees) |
| --- | --- |
| C1-N2-C3 | 111.4 |
| C1-N2-C4 | 116.6 |
| C3-N2-C4 | 116.6 |
| N2-C4-C5 | 122.6 |
| N2-C4-C9 | 121.9 |
| C5-C4-C9 | 115.4 |
| C4-C5-C6 | 120.3 |
| C5-C6-N7 | 124.7 |
| C6-N7-C8 | 114.5 |
| N7-C8-C9 | 126.1 |
| N7-C8-C17 | 123.4 |
| C9-C8-C17 | 110.5 |
| C8-C9-C10 | 110.1 |
| C8-C9-C4 | 119.0 |